# Conformers (calculated, isolated molecules, atoms numbered as in the SMILES, hydrogens last, from a machine-learned potential, ±0.4 kJ/mol)

## O/N=C/[C@H]1C[C@H](Br)C[C@@]1(F)C(F)F

conformer,shape,ΔE (kJ/mol)
1,H14-O1-N2-C3 -179°; N2-C3-C4-C5 -7°; C8-C9-C11-F12 51°,0.0
2,H14-O1-N2-C3 178°; N2-C3-C4-C5 -97°; C8-C9-C11-F12 -63°,3.8
3,H14-O1-N2-C3 -179°; N2-C3-C4-C5 -2°; C8-C9-C11-F12 57°,4.6
4,H14-O1-N2-C3 179°; N2-C3-C4-C5 138°; C8-C9-C11-F12 55°,4.7
5,H14-O1-N2-C3 180°; N2-C3-C4-C5 131°; C8-C9-C11-F12 56°,5.1

## O/N=C/[C@H]1C[C@@H](Br)C[C@]1(F)C(F)F

conformer,shape,ΔE (kJ/mol)
1,H14-O1-N2-C3 179°; N2-C3-C4-C5 127°; C8-C9-C11-F12 -60°,0.0
2,H14-O1-N2-C3 -179°; N2-C3-C4-C5 112°; C8-C9-C11-F12 -173°,3.6
3,H14-O1-N2-C3 179°; N2-C3-C4-C5 7°; C8-C9-C11-F12 56°,6.5
4,H14-O1-N2-C3 -178°; N2-C3-C4-C5 114°; C8-C9-C11-F12 175°,10.1

## O/N=C/[C@H]1C[C@@H](Br)C[C@@]1(F)C(F)F

conformer,shape,ΔE (kJ/mol)
1,H14-O1-N2-C3 180°; N2-C3-C4-C5 -2°; C8-C9-C11-F12 62°,0.0
2,H14-O1-N2-C3 -179°; N2-C3-C4-C5 -10°; C8-C9-C11-F12 168°,1.5
3,H14-O1-N2-C3 -178°; N2-C3-C4-C5 118°; C8-C9-C11-F12 -177°,1.9
4,H14-O1-N2-C3 180°; N2-C3-C4-C5 126°; C8-C9-C11-F12 -59°,2.6
5,H14-O1-N2-C3 -180°; N2-C3-C4-C5 -11°; C8-C9-C11-F12 59°,6.7

## O/N=C/[C@H]1C[C@@H](Br)CS1

conformer,shape,ΔE (kJ/mol)
1,H10-O1-N2-C3 -179°; N2-C3-C4-C5 125°,0.0
2,H10-O1-N2-C3 180°; N2-C3-C4-C5 4°,5.9
3,H10-O1-N2-C3 177°; N2-C3-C4-C5 26°,14.6
4,H10-O1-N2-C3 -177°; N2-C3-C4-C5 -149°,20.7

## O/N=C\[C@H]1C[C@@H](Br)CS1

conformer,shape,ΔE (kJ/mol)
1,H10-O1-N2-C3 177°; N2-C3-C4-C5 100°,0.0
2,H10-O1-N2-C3 178°; N2-C3-C4-C5 78°,2.9
3,H10-O1-N2-C3 -178°; N2-C3-C4-C5 -59°,9.1
4,H10-O1-N2-C3 -179°; N2-C3-C4-C5 -54°,29.7

## O/N=C/[C@H]1C[C@H](C(F)(F)F)C[C@@H]1O

conformer,shape,ΔE (kJ/mol)
1,H14-O1-N2-C3 -180°; N2-C3-C4-C5 -127°; C5-C6-C7-F8 -176°; C11-C12-O13-H23 178°,0.0
2,H14-O1-N2-C3 -178°; N2-C3-C4-C5 -7°; C5-C6-C7-F8 -62°; C11-C12-O13-H23 -37°,3.3
3,H14-O1-N2-C3 179°; N2-C3-C4-C5 -112°; C5-C6-C7-F8 -62°; C11-C12-O13-H23 58°,6.7
4,H14-O1-N2-C3 -179°; N2-C3-C4-C5 2°; C5-C6-C7-F8 -177°; C11-C12-O13-H23 71°,7.7
5,H14-O1-N2-C3 -179°; N2-C3-C4-C5 1°; C5-C6-C7-F8 -62°; C11-C12-O13-H23 -59°,12.4